Computed tautomers (gas phase, 298.15 K, ±0.4 kcal/mol):

tautomer A,tautomer B,ΔH (A to B) (kcal/mol),ΔG (A to B) (kcal/mol),B at equilibrium (%)
COC(=S)CB(O)O,COC(S)=CB(O)O,12.4,12.2,<1
COC(=S)CC(=O)O,COC(=S)C=C(O)O,5.8,7.0,<1
COC(=S)CC(=O)O,COC(S)=CC(=O)O,5.6,6.4,<1